**Torsional profiles of C/C(O)=C/c1ccco1 (calculated, gas phase, the rest relaxed at each angle, atoms numbered as in the SMILES, hydrogens last, machine-learned potential, ±0.4 kJ/mol)**

C2-C4-C5-C6 angle (degrees)	relative energy (kJ/mol)
-165	1
-150	5
-135	11
-120	17
-105	23
-90	22
-75	19
-60	15
-45	12
-30	11
-15	13
0	16
15	13
30	11
45	12
60	15
75	19
90	22
105	23
120	17
135	11
150	5
165	1
180	0